**Calculated bond lengths and angles of C=CN1CC[C@@H](S(C)(=O)=O)CC1=O (gas phase, atoms numbered as in the SMILES, hydrogens last)**

bond: length (Å)
C1=C2: 1.335
C2-N3: 1.400
N3-C4: 1.458
C4-C5: 1.515
C5-C6: 1.519
C6-S7: 1.788
S7-C8: 1.766
S7=O9: 1.435
S7=O10: 1.434
C6-C11: 1.517
C11-C12: 1.517
C12=O13: 1.215
C12-N3: 1.379
C1-H14: 1.078
C1-H15: 1.079
C2-H16: 1.078
C4-H17: 1.094
C4-H18: 1.090
C5-H19: 1.091
C5-H20: 1.089
C6-H21: 1.093
C8-H22: 1.087
C8-H23: 1.086
C8-H24: 1.087
C11-H25: 1.092
C11-H26: 1.088

angle: value (degrees)
C1-C2-N3: 125.1
C2-N3-C4: 117.6
C2-N3-C12: 117.5
C4-N3-C12: 124.6
N3-C4-C5: 113.2
C4-C5-C6: 109.1
C5-C6-S7: 108.3
C5-C6-C11: 108.4
S7-C6-C11: 112.3
C6-S7-C8: 104.4
C6-S7-O9: 108.0
C6-S7-O10: 107.2
C8-S7-O9: 108.1
C8-S7-O10: 107.9